# Electron affinities of radicals (computed, gas phase, 298.15 K, machine-learned potential, ±3 kJ/mol)

radical	anion	electron affinity (kJ/mol)
COc1cc([O])c2c(CCC(F)(F)B(O)O)ncnc2c1	COc1cc([O-])c2c(CCC(F)(F)B(O)O)ncnc2c1	325
COc1cc(O)c2c(CCC(F)(F)B([O])O)ncnc2c1	COc1cc(O)c2c(CCC(F)(F)B([O-])O)ncnc2c1	328
COc1cc([O])ccc1C#Cc1cc(N)cc(N)c1	COc1cc([O-])ccc1C#Cc1cc(N)cc(N)c1	241
COc1cc(O)ccc1C#Cc1cc([NH])cc(N)c1	COc1cc(O)ccc1C#Cc1cc([NH-])cc(N)c1	173
COc1cc([O])ns1	COc1cc([O-])ns1	240